Bonds broken and formed, calculated (isolated molecules, 298.15 K, bond dissociation enthalpies in kJ/mol, ±2 kJ/mol)

CCC(C)CC + F (hydrogen fluoride) → CCC(C)CCF + [H][H] (hydrogen)
Broken: C-H in CCC(C)CC 423.2, F-H in F (hydrogen fluoride) 570.3
Formed: C-F in CCC(C)CCF 470.6, H-H in [H][H] (hydrogen) 435.4
ΔH = 993.5 - 906.0 = 87.5 kJ/mol

CCC(C)CC(C)=O + F (hydrogen fluoride) → CF (fluoromethane) + CCC(C)CC=O
Broken: C-C in CCC(C)CC(C)=O 352.6, F-H in F (hydrogen fluoride) 570.3
Formed: C-F in CF (fluoromethane) 461.5, C-H in CCC(C)CC=O 372.3
ΔH = 922.9 - 833.8 = 89.1 kJ/mol

CCC(C)CCO + ClCl (chlorine) → CCC(C)CCl + OCCl
Broken: C-C in CCC(C)CCO 358.6, Cl-Cl in ClCl (chlorine) 242.0
Formed: C-Cl in CCC(C)CCl 358.4, C-Cl in OCCl 348.1
ΔH = 600.6 - 706.5 = -105.9 kJ/mol